Molecules relaxed and distorted: calculated positions (Å); atoms in the order of the SMILES, hydrogens last

O=C[C@H](/C=C\[SiH3])c1ccccc1:

0.558 eV higher:
O1: at (-1.145, 0.815, -3.046)
C2: at (-1.447, 0.764, -1.929)
C3: at (-0.448, 0.771, -0.704)
C4: at (0.983, 0.983, -1.261)
C5: at (1.880, 1.795, -0.678)
Si6: at (1.698, 2.954, 0.759)
C7: at (-0.589, -0.597, 0.012)
C8: at (-0.762, -0.617, 1.371)
C9: at (-0.853, -1.838, 2.014)
C10: at (-0.730, -3.071, 1.338)
C11: at (-0.585, -3.004, -0.083)
C12: at (-0.459, -1.766, -0.713)
H13: at (-2.480, 0.730, -1.551)
H14: at (-0.698, 1.525, -0.068)
H15: at (1.249, 0.329, -2.087)
H16: at (2.860, 1.820, -1.136)
H17: at (2.422, 2.460, 1.903)
H18: at (2.215, 4.273, 0.383)
H19: at (0.279, 3.062, 1.167)
H20: at (-0.800, 0.286, 1.909)
H21: at (-1.007, -1.895, 3.064)
H22: at (-0.818, -3.988, 1.828)
H23: at (-0.485, -3.891, -0.641)
H24: at (-0.330, -1.746, -1.826)

Relaxed:
O1: at (-1.153, 0.814, -3.040)
C2: at (-1.433, 0.769, -1.869)
C3: at (-0.423, 0.743, -0.739)
C4: at (0.979, 0.958, -1.230)
C5: at (1.879, 1.796, -0.699)
Si6: at (1.690, 2.937, 0.753)
C7: at (-0.558, -0.587, -0.019)
C8: at (-0.749, -0.636, 1.359)
C9: at (-0.844, -1.859, 2.015)
C10: at (-0.753, -3.044, 1.295)
C11: at (-0.567, -3.003, -0.083)
C12: at (-0.471, -1.781, -0.737)
H13: at (-2.486, 0.711, -1.540)
H14: at (-0.713, 1.530, -0.039)
H15: at (1.256, 0.347, -2.082)
H16: at (2.857, 1.798, -1.173)
H17: at (2.451, 2.423, 1.909)
H18: at (2.225, 4.267, 0.404)
H19: at (0.279, 3.088, 1.161)
H20: at (-0.817, 0.286, 1.921)
H21: at (-0.992, -1.885, 3.085)
H22: at (-0.827, -3.995, 1.804)
H23: at (-0.498, -3.922, -0.649)
H24: at (-0.330, -1.754, -1.810)

CCCC(=O)CP(C)C:

6.233 eV higher:
C1: at (0.033, -3.094, 0.094)
C2: at (-1.509, -2.549, -0.128)
C3: at (-1.556, -1.033, -0.652)
C4: at (-1.035, -0.015, 0.377)
O5: at (-1.115, -0.434, 1.603)
C6: at (-0.662, 1.234, -0.071)
P7: at (1.245, 1.157, -0.612)
C8: at (1.449, 3.101, -0.948)
C9: at (1.955, 1.061, 0.995)
H10: at (0.395, -2.994, -0.663)
H11: at (0.381, -2.461, 0.811)
H12: at (-0.186, -4.116, 0.407)
H13: at (-2.166, -2.507, 0.746)
H14: at (-2.174, -3.015, -0.835)
H15: at (-0.798, -0.821, -1.554)
H16: at (-2.491, -0.735, -1.073)
H17: at (-1.172, 1.584, -1.123)
H18: at (-0.710, 2.171, 0.711)
H19: at (2.430, 3.155, -1.046)
H20: at (1.051, 3.667, -0.029)
H21: at (0.909, 3.160, -1.637)
H22: at (2.956, 1.103, 1.149)
H23: at (1.517, 1.939, 1.807)
H24: at (1.686, 0.231, 1.498)

Relaxed:
C1: at (-0.179, -3.017, 0.097)
C2: at (-1.571, -2.462, -0.170)
C3: at (-1.527, -1.022, -0.658)
C4: at (-1.106, -0.032, 0.406)
O5: at (-1.122, -0.304, 1.589)
C6: at (-0.635, 1.315, -0.075)
P7: at (1.160, 1.212, -0.550)
C8: at (1.442, 2.998, -0.868)
C9: at (1.893, 1.084, 1.126)
H10: at (0.429, -2.992, -0.807)
H11: at (0.329, -2.433, 0.864)
H12: at (-0.225, -4.049, 0.443)
H13: at (-2.168, -2.508, 0.740)
H14: at (-2.074, -3.072, -0.920)
H15: at (-0.854, -0.914, -1.513)
H16: at (-2.512, -0.692, -1.005)
H17: at (-1.182, 1.614, -0.971)
H18: at (-0.773, 2.052, 0.716)
H19: at (2.508, 3.169, -1.020)
H20: at (1.098, 3.616, -0.039)
H21: at (0.921, 3.298, -1.777)
H22: at (2.978, 1.138, 1.043)
H23: at (1.540, 1.879, 1.784)
H24: at (1.629, 0.124, 1.566)